Deprotonation enthalpies of CC(=O)Oc1ccc(Br)c([N+](=O)[O-])c1, computed (isolated molecules, 298.15 K, from a machine-learned potential, ±0.6 kcal/mol)

{"ion_formed": "[CH2-]C(=O)Oc1ccc(Br)c([N+](=O)[O-])c1", "atom": "C", "deprotonation_enthalpy_kcal_per_mol": 349.3}